# Reaction enthalpies from bond strengths (computed, isolated molecules, 298.15 K, bond dissociation enthalpies in kJ/mol, ±3 kJ/mol)

C=Cc1cccc(CCC(C)(C)C)c1 + bromine (BrBr) → C=Cc1cccc(CCBr)c1 + CC(C)(C)Br: ΔH -43.1 kJ/mol
  broken: C-C in C=Cc1cccc(CCC(C)(C)C)c1 362.3, Br-Br in bromine (BrBr) 192.5
  formed: C-Br in C=Cc1cccc(CCBr)c1 300.6, C-Br in CC(C)(C)Br 297.3